Enthalpies of isomers, calculated (isolated molecules, 298.15 K, from a machine-learned potential, ±0.2 kcal/mol)

C7H14BN7O6S:

isomer: enthalpy above the lowest of these (kcal/mol)
CN([C@@H](OB(O)O)[C@H]1CCNN1)S(=O)(=O)C(=O)c1nn[nH]n1: 0.0
CN([C@@H](OB(O)O)[C@@H]1CCNN1)S(=O)(=O)C(=O)c1nn[nH]n1: 0.4

C5H6O3:

C#C[C@@H](O)[C@@H](O)C=O: 0.0
C#C[C@@H](O)[C@H](O)C=O: 0.7